Calculated tautomeric equilibria (gas phase, 298.15 K, ±1.7 kJ/mol)

tautomer A,tautomer B,ΔH (A to B) (kJ/mol),ΔG (A to B) (kJ/mol)
CSC(C)(C)C=[N+]([O-])O,CSC(C)(C)C[N+](=O)[O-],-51.7,-51.0